Bond lengths and angles, computed (gas phase, atoms numbered as in the SMILES, hydrogens last)

C#CCS(=O)(=O)c1nnnc(C(=O)[C@@H]2CCCN[C@H]2NC)c1Cl:

bond: length (Å)
C1#C2: 1.204
C2-C3: 1.450
C3-S4: 1.794
S4=O5: 1.428
S4=O6: 1.421
S4-C7: 1.807
C7:N8: 1.335
N8:N9: 1.312
N9:N10: 1.326
N10:C11: 1.331
C11-C12: 1.512
C12=O13: 1.209
C12-C14: 1.509
C14-C15: 1.533
C15-C16: 1.525
C16-C17: 1.520
C17-N18: 1.465
N18-C19: 1.461
C19-N20: 1.445
N20-C21: 1.457
C11:C22: 1.395
C22-Cl23: 1.703
C22:C7: 1.384
C19-C14: 1.523

angle: value (degrees)
C1-C2-C3: 178.0
C2-C3-S4: 112.0
C3-S4-O5: 107.4
C3-S4-O6: 108.5
C3-S4-C7: 102.7
O5-S4-O6: 121.7
O5-S4-C7: 107.3
O6-S4-C7: 107.7
S4-C7-N8: 113.8
S4-C7-C22: 124.0
N8-C7-C22: 122.1
C7-N8-N9: 120.5
N8-N9-N10: 120.7
N9-N10-C11: 120.8

C#CCS[C@@](F)(C(=O)Oc1nnsn1)P(C)C:

bond: length (Å)
C1#C2: 1.204
C2-C3: 1.454
C3-S4: 1.827
S4-C5: 1.798
C5-F6: 1.384
C5-C7: 1.515
C7=O8: 1.191
C7-O9: 1.373
O9-C10: 1.356
C10:N11: 1.361
N11:N12: 1.294
N12:S13: 1.656
S13:N14: 1.616
C5-P15: 1.887
P15-C16: 1.832
P15-C17: 1.836
N14:C10: 1.309

angle: value (degrees)
C1-C2-C3: 178.5
C2-C3-S4: 108.1
C3-S4-C5: 99.0
S4-C5-F6: 110.3
S4-C5-C7: 110.4
S4-C5-P15: 107.4
F6-C5-C7: 105.5
F6-C5-P15: 112.1
C7-C5-P15: 111.3
C5-C7-O8: 126.3
C5-C7-O9: 110.0
O8-C7-O9: 123.7
C7-O9-C10: 114.8
O9-C10-N11: 118.6